# Geometry, calculated (isolated molecules, Å, at the energy minimum)

21
C8H10O3
C 0.314 0.109 -0.214
H -0.924 0.278 1.950
C 0.144 2.393 -3.819
H 1.074 -1.990 2.371
C -1.323 -2.211 4.494
C 0.052 -1.619 2.290
H 0.546 0.379 2.946
H -1.875 -2.446 5.370
C -0.165 1.536 -2.848
O 1.193 0.456 -1.149
O 0.903 0.240 0.975
C 0.080 -0.110 2.096
H -0.507 3.217 -4.070
O -0.817 -0.262 -0.405
C 0.696 0.368 -2.502
H 1.055 2.286 -4.392
H 1.591 0.348 -3.117
H -0.410 -2.084 1.419
C -0.699 -1.966 3.493
H -1.079 1.646 -2.279
H 0.150 -0.568 -2.607
SMILES: C#CCCOC(=O)OCC=C